# Geometry of CP(C)COC(=O)OCc1cccs1, C9H13O3PS, computed (isolated molecules, Å, at the energy minimum)

27
C9H13O3PS
O -0.58 -1.75 0.88
H 2.36 -2.06 -1.27
P -0.91 2.19 2.98
H -1.86 0.31 1.77
S -1.25 -2.34 -2.10
C -0.22 -1.82 -4.39
H 1.04 3.34 3.81
C 0.85 2.32 3.48
H 1.04 1.65 4.32
C 0.44 -2.02 -2.17
H -0.74 4.23 1.69
C 0.85 -1.76 -3.45
C -0.87 3.18 1.43
H -2.38 -2.22 -4.25
O 0.16 0.35 1.30
O 1.20 -0.83 -0.18
C -1.41 -2.12 -3.79
H -0.11 -1.64 -5.44
H -0.78 -0.24 3.05
C 0.18 -0.83 0.68
H 1.10 -2.89 -0.31
H -1.83 3.08 0.91
H 1.87 -1.54 -3.71
H -0.07 2.87 0.77
C 1.31 -2.04 -0.96
H 1.52 2.07 2.66
C -0.90 0.50 2.26

Rotational constants (GHz): 1.265, 0.224, 0.219